Bond dissociation enthalpy by substituent (calculated, isolated molecules, 298.15 K, from a machine-learned potential, ±2 kJ/mol)

substituent	molecule	product	bond dissociation enthalpy (kJ/mol)
isopropyl	CC(C)N1CCN(N(C)C)CC1	CC(C)N1C[CH]N(N(C)C)CC1 + [H]	365.4
acetamido	CC(=O)NN1CCN(N(C)C)CC1	CC(=O)NN1C[CH]N(N(C)C)CC1 + [H]	389.7
tert-butyl	CN(C)N1CCN(C(C)(C)C)CC1	CN(C)N1[CH]CN(C(C)(C)C)CC1 + [H]	389.9
H	CN(C)N1CCNCC1	CN(C)N1[CH]CNCC1 + [H]	387.9
chloro	CN(C)N1CCN(Cl)CC1	CN(C)N1[CH]CN(Cl)CC1 + [H]	389.2
ethyl	CCN1CCN(N(C)C)CC1	CCN1C[CH]N(N(C)C)CC1 + [H]	389.8
cyano	CN(C)N1CCN(C#N)CC1	CN(C)N1[CH]CN(C#N)CC1 + [H]	390.3
methylthio	CSN1CCN(N(C)C)CC1	CSN1C[CH]N(N(C)C)CC1 + [H]	391.5
formyl	CN(C)N1CCN(C=O)CC1	CN(C)N1[CH]CN(C=O)CC1 + [H]	390.2
ethynyl	C#CN1CCN(N(C)C)CC1	C#CN1C[CH]N(N(C)C)CC1 + [H]	390.5
methyl	CN1CCN(N(C)C)CC1	CN1C[CH]N(N(C)C)CC1 + [H]	389.9
vinyl	C=CN1CCN(N(C)C)CC1	C=CN1C[CH]N(N(C)C)CC1 + [H]	389.7
hydroxymethyl	CN(C)N1CCN(CO)CC1	CN(C)N1[CH]CN(CO)CC1 + [H]	389.9
nitro	CN(C)N1CCN([N+](=O)[O-])CC1	CN(C)N1[CH]CN([N+](=O)[O-])CC1 + [H]	390.1
amino	CN(C)N1CCN(N)CC1	CN(C)N1[CH]CN(N)CC1 + [H]	388.9
acetyl	CC(=O)N1CCN(N(C)C)CC1	CC(=O)N1C[CH]N(N(C)C)CC1 + [H]	388.5
methoxy	CON1CCN(N(C)C)CC1	CON1C[CH]N(N(C)C)CC1 + [H]	389.2
acetoxy	CC(=O)ON1CCN(N(C)C)CC1	CC(=O)ON1C[CH]N(N(C)C)CC1 + [H]	390.5
carbamoyl	CN(C)N1CCN(C(N)=O)CC1	CN(C)N1[CH]CN(C(N)=O)CC1 + [H]	388.5
methylsulfonyl	CN(C)N1CCN(S(C)(=O)=O)CC1	CN(C)N1[CH]CN(S(C)(=O)=O)CC1 + [H]	396.8

substituent	molecule	product	bond dissociation enthalpy (kJ/mol)
H	N#CCCC(F)(F)F	N#C[CH]CC(F)(F)F + [H]	393.7
cyclobutyl	N#CC(CC(F)(F)F)C1CCC1	N#C[C](CC(F)(F)F)C1CCC1 + [H]	375.2
amino	N#CC(N)CC(F)(F)F	N#C[C](N)CC(F)(F)F + [H]	339.3
4-chlorophenyl	N#CC(CC(F)(F)F)c1ccc(Cl)cc1	N#C[C](CC(F)(F)F)c1ccc(Cl)cc1 + [H]	338.3
cyanomethyl	N#CCC(C#N)CC(F)(F)F	N#CC[C](C#N)CC(F)(F)F + [H]	381.3
difluoromethyl	N#CC(CC(F)(F)F)C(F)F	N#C[C](CC(F)(F)F)C(F)F + [H]	391.3

substituent	molecule	product	bond dissociation enthalpy (kJ/mol)
methylthio	CSCNC(=O)OCC#N	CSCNC(=O)O[CH]C#N + [H]	386.2
ethynyl	C#CCNC(=O)OCC#N	C#CCNC(=O)O[CH]C#N + [H]	376.6
carboxy	N#CCOC(=O)NCC(=O)O	N#C[CH]OC(=O)NCC(=O)O + [H]	376.5
acetoxy	CC(=O)OCNC(=O)OCC#N	CC(=O)OCNC(=O)O[CH]C#N + [H]	388.0
carbamoyl	N#CCOC(=O)NCC(N)=O	N#C[CH]OC(=O)NCC(N)=O + [H]	375.1
methoxycarbonyl	COC(=O)CNC(=O)OCC#N	COC(=O)CNC(=O)O[CH]C#N + [H]	376.1
hydroxy	N#CCOC(=O)NCO	N#C[CH]OC(=O)NCO + [H]	377.7
ethyl	CCCNC(=O)OCC#N	CCCNC(=O)O[CH]C#N + [H]	375.0
chloro	N#CCOC(=O)NCCl	N#C[CH]OC(=O)NCCl + [H]	378.8
isopropyl	CC(C)CNC(=O)OCC#N	CC(C)CNC(=O)O[CH]C#N + [H]	375.4
amino	N#CCOC(=O)NCN	N#C[CH]OC(=O)NCN + [H]	381.9
phenyl	N#CCOC(=O)NCc1ccccc1	N#C[CH]OC(=O)NCc1ccccc1 + [H]	376.3
vinyl	C=CCNC(=O)OCC#N	C=CCNC(=O)O[CH]C#N + [H]	375.6
acetamido	CC(=O)NCNC(=O)OCC#N	CC(=O)NCNC(=O)O[CH]C#N + [H]	378.8
nitro	N#CCOC(=O)NC[N+](=O)[O-]	N#C[CH]OC(=O)NC[N+](=O)[O-] + [H]	381.1
fluoro	N#CCOC(=O)NCF	N#C[CH]OC(=O)NCF + [H]	378.8
methylsulfonyl	CS(=O)(=O)CNC(=O)OCC#N	CS(=O)(=O)CNC(=O)O[CH]C#N + [H]	382.4
aminomethyl	N#CCOC(=O)NCCN	N#C[CH]OC(=O)NCCN + [H]	373.8
dimethylamino	CN(C)CNC(=O)OCC#N	CN(C)CNC(=O)O[CH]C#N + [H]	378.6
tert-butyl	CC(C)(C)CNC(=O)OCC#N	CC(C)(C)CNC(=O)O[CH]C#N + [H]	375.3